Conformers, calculated (isolated molecules, atoms numbered as in the SMILES, hydrogens last, from a machine-learned potential, ±0.004 eV)

C=C[C@@H](CC(=O)O)C[C@@H](C=C)N(C)C:

conformer: shape | energy above the lowest (eV)
1: C1-C2-C3-C4 119°; C2-C3-C4-C5 -133°; C3-C4-C5-O6 97°; C4-C5-O7-H21 3°; C2-C3-C8-C9 169°; hydrogen bond O7-H···N12 1.72 Å | 0.000
2: C1-C2-C3-C4 115°; C2-C3-C4-C5 -57°; C3-C4-C5-O6 121°; C4-C5-O7-H21 179°; C2-C3-C8-C9 63° | 0.043
3: C1-C2-C3-C4 109°; C2-C3-C4-C5 -71°; C3-C4-C5-O6 -31°; C4-C5-O7-H21 178°; C2-C3-C8-C9 165° | 0.043
4: C1-C2-C3-C4 110°; C2-C3-C4-C5 -71°; C3-C4-C5-O6 -33°; C4-C5-O7-H21 177°; C2-C3-C8-C9 173° | 0.061
5: C1-C2-C3-C4 -122°; C2-C3-C4-C5 -61°; C3-C4-C5-O6 129°; C4-C5-O7-H21 -179°; C2-C3-C8-C9 169° | 0.063

C=C[C@@H](CC(=O)O)C[C@H](C=C)N(C)C:

1: C1-C2-C3-C4 116°; C2-C3-C4-C5 -66°; C3-C4-C5-O6 -46°; C4-C5-O7-H21 179°; C2-C3-C8-C9 62° | 0.000
2: C1-C2-C3-C4 123°; C2-C3-C4-C5 -171°; C3-C4-C5-O6 -96°; C4-C5-O7-H21 -178°; C2-C3-C8-C9 68° | 0.002
3: C1-C2-C3-C4 109°; C2-C3-C4-C5 -65°; C3-C4-C5-O6 -42°; C4-C5-O7-H21 178°; C2-C3-C8-C9 176° | 0.048
4: C1-C2-C3-C4 116°; C2-C3-C4-C5 -55°; C3-C4-C5-O6 120°; C4-C5-O7-H21 179°; C2-C3-C8-C9 177° | 0.049
5: C1-C2-C3-C4 116°; C2-C3-C4-C5 71°; C3-C4-C5-O6 -22°; C4-C5-O7-H21 178°; C2-C3-C8-C9 -178° | 0.068

CC(=O)OC(=O)OB(O)c1ccccc1NC(=O)CC(C)(C)C:

1: C1-C2-O4-C5 -157°; C2-O4-C5-O6 31°; O4-C5-O7-B8 -177°; C5-O7-B8-O9 -1°; O7-B8-O9-H27 0°; hydrogen bond O9-H···O6 1.83 Å; hydrogen bond N16-H···O9 1.90 Å | 0.000
2: C1-C2-O4-C5 172°; C2-O4-C5-O6 143°; O4-C5-O7-B8 -35°; C5-O7-B8-O9 -16°; O7-B8-O9-H27 179°; hydrogen bond N16-H···O3 2.11 Å | 0.274
3: C1-C2-O4-C5 -163°; C2-O4-C5-O6 43°; O4-C5-O7-B8 55°; C5-O7-B8-O9 6°; O7-B8-O9-H27 170° | 0.449

C=CC[C@@H](N)CCN:

1: C1-C2-C3-C4 -113°; C2-C3-C4-N5 67°; C3-C4-N5-H15 -176°; C3-C4-C6-C7 -59°; C4-C6-C7-N8 -73°; hydrogen bond N8-H···N5 2.25 Å | 0.000
2: C1-C2-C3-C4 121°; C2-C3-C4-N5 170°; C3-C4-N5-H15 -52°; C3-C4-C6-C7 172°; C4-C6-C7-N8 76°; hydrogen bond N8-H···N5 2.26 Å | 0.019
3: C1-C2-C3-C4 -115°; C2-C3-C4-N5 64°; C3-C4-N5-H15 -56°; C3-C4-C6-C7 61°; C4-C6-C7-N8 56° | 0.035
4: C1-C2-C3-C4 107°; C2-C3-C4-N5 -65°; C3-C4-N5-H15 -61°; C3-C4-C6-C7 167°; C4-C6-C7-N8 74°; hydrogen bond N8-H···N5 2.29 Å | 0.044
5: C1-C2-C3-C4 122°; C2-C3-C4-N5 171°; C3-C4-N5-H15 71°; C3-C4-C6-C7 -174°; C4-C6-C7-N8 -53° | 0.048

CC1CCN(O)CC1:

1: C4-N5-O6-H17 121°; C1 on C2 equatorial; O6 on N5 equatorial | 0.000
2: C4-N5-O6-H17 -120°; C1 on C2 equatorial; O6 on N5 axial | 0.059
3: C4-N5-O6-H17 -127° | 0.299
4: C4-N5-O6-H17 122° | 0.323
5: C4-N5-O6-H17 126° | 0.338

NCN(C=O)CCc1ccccc1:

1: H14-N1-C2-N3 -66°; N1-C2-N3-C4 -106°; C2-N3-C4-O5 180°; C2-N3-C6-C7 102°; N3-C6-C7-C8 -58° | 0.000
2: H14-N1-C2-N3 -60°; N1-C2-N3-C4 69°; C2-N3-C4-O5 -3°; C2-N3-C6-C7 93°; N3-C6-C7-C8 -59° | 0.027
3: H14-N1-C2-N3 -64°; N1-C2-N3-C4 66°; C2-N3-C4-O5 0°; C2-N3-C6-C7 69°; N3-C6-C7-C8 60° | 0.040
4: H14-N1-C2-N3 59°; N1-C2-N3-C4 70°; C2-N3-C4-O5 2°; C2-N3-C6-C7 -90°; N3-C6-C7-C8 59° | 0.043
5: H14-N1-C2-N3 56°; N1-C2-N3-C4 70°; C2-N3-C4-O5 0°; C2-N3-C6-C7 68°; N3-C6-C7-C8 179° | 0.049